Geometry and vibrations, calculated (gas phase, Å, at the energy minimum)

**OB(O)CO[SiH2][SiH3], CH9BO3Si2**

Harmonic vibrations (cm^-1): 37, 45, 63, 95, 129, 164, 230, 368, 377, 428, 445, 483, 533, 586, 627, 671, 738, 789, 841, 848, 910, 918, 952, 957, 982, 1021, 1066, 1092, 1252, 1299, 1420, 1470, 1482, 2212, 2214, 2241, 2249, 2253, 3008, 3050, 3805, 3861
Zero-point energy: 68.9 kcal/mol
Entropy at 298.15 K (vibrations below 60 cm^-1 counted as 60): 429.0 J/(mol K)
Rotational constants (GHz): 4.640, 0.641, 0.573

16
OB(O)CO[SiH2][SiH3] CH9BO3Si2
O -1.0591 -2.2318 -1.1773
H 1.0919 -1.4020 1.1344
O 0.0277 -0.0197 -0.0083
H -2.4542 2.5068 0.8183
H 1.8480 -0.9619 -0.3893
B 0.1665 -2.3918 -0.6205
H -0.7927 4.2395 0.9391
H -1.3465 -1.3210 -1.0552
H 1.8015 1.8271 0.1069
Si 0.5042 1.3979 0.6805
H 0.7188 1.2036 2.1340
Si -1.1608 2.9705 0.2770
H -1.3075 3.2134 -1.1723
O 0.7991 -3.5929 -0.6534
H 0.2790 -4.2650 -1.0982
C 0.8840 -1.1727 0.0843

**OB(O)CO[SiH2]c1cccs1, C5H9BO3SSi**

Harmonic vibrations (cm^-1): 18, 23, 36, 81, 122, 146, 174, 204, 324, 360, 416, 446, 479, 493, 579, 589, 608, 672, 678, 729, 760, 773, 801, 837, 856, 871, 910, 916, 926, 960, 1023, 1032, 1070, 1081, 1103, 1111, 1244, 1254, 1299, 1361, 1421, 1446, 1470, 1483, 1538, 2238, 2286, 3009, 3052, 3203, 3225, 3252, 3803, 3859
Zero-point energy: 89.6 kcal/mol
Entropy at 298.15 K (vibrations below 60 cm^-1 counted as 60): 464.3 J/(mol K)
Rotational constants (GHz): 1.579, 0.382, 0.363

20
OB(O)CO[SiH2]c1cccs1 C5H9BO3SSi
H -1.1877 3.3260 -0.1127
O 1.3519 3.4440 1.7454
C -0.9535 -3.3536 0.9653
C -0.5306 -1.4971 -0.6323
H 0.6234 -0.0513 -2.5360
C 0.6036 1.6012 0.1736
B 0.4235 3.0175 0.8503
S -1.7751 -1.9431 0.4668
C 0.4817 -2.4319 -0.5927
H -1.3877 -4.0060 1.7041
H 0.9188 -4.3172 0.4832
H 1.1443 4.3144 2.0913
C 0.2424 -3.4936 0.3165
O -0.4944 1.3919 -0.7322
H 1.5546 1.5473 -0.3666
O -0.6453 3.7893 0.5342
H 1.3699 -2.3524 -1.2027
H -1.8038 0.1679 -2.4276
Si -0.5603 0.0387 -1.6553
H 0.6245 0.8079 0.9270

**OCCCO[SiH2]CCO, C5H14O3Si**

Harmonic vibrations (cm^-1): 19, 31, 67, 79, 101, 176, 199, 215, 250, 259, 293, 402, 422, 519, 536, 609, 658, 734, 757, 780, 851, 887, 908, 945, 985, 992, 1007, 1050, 1094, 1101, 1123, 1136, 1186, 1194, 1221, 1259, 1295, 1313, 1332, 1392, 1398, 1426, 1432, 1461, 1467, 1473, 1520, 1528, 1530, 2218, 2234, 2991, 3022, 3026, 3027, 3047, 3065, 3080, 3086, 3093, 3102, 3760, 3865
Zero-point energy: 121.8 kcal/mol
Entropy at 298.15 K (vibrations below 60 cm^-1 counted as 60): 457.2 J/(mol K)
Rotational constants (GHz): 2.100, 0.681, 0.596

23
OCCCO[SiH2]CCO C5H14O3Si
Si -0.3809 -1.6026 -0.9918
H 0.3473 3.5344 0.7938
H -1.1495 1.7286 1.4556
H 0.9820 3.5296 -1.4759
O 0.1243 3.1751 -1.2399
H 0.1615 -2.7700 1.7028
O 1.4654 -1.1567 1.7051
O -0.4043 -0.1525 -0.2101
H 0.9993 1.9878 0.2226
H -2.3891 0.4196 -0.2537
H 0.9383 -3.5958 -0.5632
H 1.9890 -2.1926 -0.6827
H -0.2470 -1.4041 -2.4512
C 1.0452 -2.5481 -0.2645
C 1.1140 -2.4541 1.2615
C 0.1837 2.7047 0.1020
C -1.4016 0.8352 -0.4690
H -1.6623 -2.3027 -0.7394
H -1.3636 1.1246 -1.5205
C -1.1388 2.0386 0.4093
H -1.9444 2.7604 0.2649
H 0.8458 -0.5412 1.2978
H 1.8858 -3.1182 1.6463